**Computed bond lengths and angles of N#Cc1nc(CO)c[nH]1 (gas phase, atoms numbered as in the SMILES, hydrogens last)**

bond: length (Å)
N1#C2: 1.158
C2-C3: 1.424
C3:N4: 1.314
N4:C5: 1.372
C5-C6: 1.491
C6-O7: 1.415
C5:C8: 1.371
C8:N9: 1.369
N9:C3: 1.360

angle: value (degrees)
N1-C2-C3: 177.7
C2-C3-N4: 126.2
C2-C3-N9: 121.9
N4-C3-N9: 111.9
C3-N4-C5: 105.2
N4-C5-C6: 119.6
N4-C5-C8: 110.2
C6-C5-C8: 130.1
C5-C6-O7: 111.6
C5-C8-N9: 105.7
C8-N9-C3: 106.9